Reaction energies (computed, gas phase, 298.15 K, ±0.02 eV)

reaction	type	ΔH (eV)
CC(=O)OCC=CS + hydrogen ([H][H]) → CC(=O)OCCCS	hydrogenation of the C=C bond	-1.240
CC(=O)OCC=CS + bromine (BrBr) → CC(=O)OCC(Br)C(S)Br	addition of bromine to the C=C bond	-1.095
CC(=O)OCC=CS + water (O) → CC(=O)OCC(O)CS	addition of water to the C=C bond	-0.538
CC(=O)OCC=CS + hydrogen bromide (Br) → CC(=O)OCC(Br)CS	addition of hydrogen bromide to the C=C bond	-0.725
CC(=O)OCC=CS + 1,3-butadiene (C=CC=C) → CC(=O)OCC1CC=CCC1S	Diels-Alder reaction with 1,3-butadiene	-1.763
CC(=O)OCC=CS + water (O) → CC(=O)OCCC(O)S	addition of water to the C=C bond	-0.479
CC(=O)OCC=CS + water (O) → acetic acid (CC(=O)O) + OCC=CS	hydrolysis of the C(=O)-O bond	0.186
CC(=O)OCC=CS + hydrogen bromide (Br) → CC(=O)OCCC(S)Br	addition of hydrogen bromide to the C=C bond	-0.647
CC(C)(C)C=CCCl + hydrogen chloride (Cl) → CC(C)(C)C(Cl)CCCl	addition of hydrogen chloride to the C=C bond	-0.676
CC(C)(C)C=CCCl + methane (C) → ethane (CC) + CC(C)C=CCCl	exchange of groups with methane	0.213
CC(C)(C)C=CCCl + hydrogen bromide (Br) → CC(C)(C)CC(Br)CCl	addition of hydrogen bromide to the C=C bond	-0.679
CC(C)(C)C=CCCl + hydrogen ([H][H]) → CC(C)(C)CCCCl	hydrogenation of the C=C bond	-1.231
CC(C)(C)C=CCCl + hydrogen bromide (Br) → CC(C)(C)C(Br)CCCl	addition of hydrogen bromide to the C=C bond	-0.750
CC(C)(C)C=CCCl + hydrogen chloride (Cl) → CC(C)(C)CC(Cl)CCl	addition of hydrogen chloride to the C=C bond	-0.594
CC(C)(C)C=CCCl + water (O) → CC(C)(C)C=CCO + hydrogen chloride (Cl)	exchange of chlorine for hydroxyl	0.265
CC(C)(C)C=CCCl + water (O) → CC(C)(C)C(O)CCCl	addition of water to the C=C bond	-0.459
CC(C)(C)C=CCS + 1,3-butadiene (C=CC=C) → CC(C)(C)C1CC=CCC1CS	Diels-Alder reaction with 1,3-butadiene	-1.450
CC(C)(C)C=CCS + methane (C) → C=CCS + neopentane (CC(C)(C)C)	exchange of groups with methane	0.184
CC(C)(C)C=CCS + chlorine (ClCl) → CC(C)(C=CCS)CCl + hydrogen chloride (Cl)	chlorination of a saturated carbon	-1.232
CC(C)(C)C=CCS + hydrogen chloride (Cl) → CC(C)(C)C(Cl)CCS	addition of hydrogen chloride to the C=C bond	-0.644
CC(C)(C)C=CCS + bromine (BrBr) → CC(C)(C)C(Br)C(Br)CS	addition of bromine to the C=C bond	-1.075
CC(C)(C)C=CCS + hydrogen bromide (Br) → CC(C)(C)CC(Br)CS	addition of hydrogen bromide to the C=C bond	-0.663
CC(C)(C)C=CCS + hydrogen ([H][H]) → CC(C)(C)CCCS	hydrogenation of the C=C bond	-1.186
CC(C)(C)C=CCS + hydrogen chloride (Cl) → CC(C)(C)CC(Cl)CS	addition of hydrogen chloride to the C=C bond	-0.581
CC(C)(C)CC=CBr + water (O) → CC(C)(C)CC(O)CBr	addition of water to the C=C bond	-0.481
CC(C)(C)CC=CBr + hydrogen chloride (Cl) → CC(C)(C)CC=CCl + hydrogen bromide (Br)	exchange of bromine for chlorine	0.055
CC(C)(C)CC=CBr + bromine (BrBr) → CC(C)(C)CC(Br)C(Br)Br	addition of bromine to the C=C bond	-1.016
CC(C)(C)CC=CBr + 1,3-butadiene (C=CC=C) → CC(C)(C)CC1CC=CCC1Br	Diels-Alder reaction with 1,3-butadiene	-1.720
CC(C)(C)CC=CBr + hydrogen chloride (Cl) → CC(C)(C)CC(Cl)CBr	addition of hydrogen chloride to the C=C bond	-0.630
CC(C)(C)CC=CBr + hydrogen ([H][H]) → CC(C)(C)CCCBr	hydrogenation of the C=C bond	-1.262
CC(C)(C)CC=CBr + hydrogen chloride (Cl) → CC(C)(C)CCC(Cl)Br	addition of hydrogen chloride to the C=C bond	-0.519
CC(C)(C)CC=CBr + water (O) → CC(C)(C)CCC(O)Br	addition of water to the C=C bond	-0.546
CC(C)(C)CC=CC=O + hydrogen bromide (Br) → CC(C)(C)CCC(Br)C=O	addition of hydrogen bromide to the C=C bond	-0.494
CC(C)(C)CC=CC=O + hydrogen cyanide (C#N) → CC(C)(C)CC=CC(O)C#N	addition of hydrogen cyanide to the carbonyl group	-0.405
CC(C)(C)CC=CC=O + hydroxylamine (NO) → CC(C)(C)CC=CC=NO + water (O)	oxime formation	-0.581
CC(C)(C)CC=CC=O + methanol (CO) → COC(O)C=CCC(C)(C)C	addition of methanol to the carbonyl group	-0.317
CC(C)(C)CC=CC=O + methane (C) → neopentane (CC(C)(C)C) + CC=CC=O	exchange of groups with methane	0.084
CC(C)(C)CC=CC=O + hydrogen chloride (Cl) → CC(C)(C)CC(Cl)CC=O	addition of hydrogen chloride to the C=C bond	-0.425
CC(C)(C)CC=CC=O + methylamine (CN) → CN=CC=CCC(C)(C)C + water (O)	imine formation with methylamine	-0.157
CC(C)(C)CC=CC=O + hydrogen chloride (Cl) → CC(C)(C)CCC(Cl)C=O	addition of hydrogen chloride to the C=C bond	-0.385
CC(C)(C)CC=CCO + chlorine (ClCl) → CC(C)(CCl)CC=CCO + hydrogen chloride (Cl)	chlorination of a saturated carbon	-1.266
CC(C)(C)CC=CCO + hydrogen chloride (Cl) → CC(C)(C)CCC(Cl)CO	addition of hydrogen chloride to the C=C bond	-0.714
CC(C)(C)CC=CCO + 1,3-butadiene (C=CC=C) → CC(C)(C)CC1CC=CCC1CO	Diels-Alder reaction with 1,3-butadiene	-1.564
CC(C)(C)CC=CCO + hydrogen bromide (Br) → CC(C)(C)CC(Br)CCO	addition of hydrogen bromide to the C=C bond	-0.693
CC(C)(C)CC=CCO + water (O) → CC(C)(C)CCC(O)CO	addition of water to the C=C bond	-0.482
CC(C)(C)CC=CCO → CC(C)(C)CC=CC=O + hydrogen ([H][H])	loss of hydrogen from the alcohol	0.576
CC(C)(C)CC=CCO + water (O) → CC(C)(C)CC(O)CCO	addition of water to the C=C bond	-0.452
CC(C)(C)CC=CCO + hydrogen ([H][H]) → CC(C)(C)CCCCO	hydrogenation of the C=C bond	-1.188
CC(C)(C)CC=CN + bromine (BrBr) → CC(C)(C)CC(Br)C(N)Br	addition of bromine to the C=C bond	-1.199
CC(C)(C)CC=CN + methane (C) → C=CN + CCC(C)(C)C	exchange of groups with methane	0.222
CC(C)(C)CC=CN + hydrogen bromide (Br) → CC(C)(C)CCC(N)Br	addition of hydrogen bromide to the C=C bond	-0.738
CC(C)(C)CC=CN + 1,3-butadiene (C=CC=C) → CC(C)(C)CC1CC=CCC1N	Diels-Alder reaction with 1,3-butadiene	-1.448
CC(C)(C)CC=CN + water (O) → CC(C)(C)CC(O)CN	addition of water to the C=C bond	-0.281
CC(C)(C)CC=CN + water (O) → CC(C)(C)CCC(N)O	addition of water to the C=C bond	-0.441
CC(C)(C)CC=CN + methane (C) → ethane (CC) + CC(C)CC=CN	exchange of groups with methane	0.233
CC(C)(C)CC=CN + hydrogen bromide (Br) → CC(C)(C)CC(Br)CN	addition of hydrogen bromide to the C=C bond	-0.492
CC(C)(C)CC=CO + chlorine (ClCl) → CC(C)(CCl)CC=CO + hydrogen chloride (Cl)	chlorination of a saturated carbon	-1.345
CC(C)(C)CC=CO + hydrogen chloride (Cl) → CC(C)(C)CCC(O)Cl	addition of hydrogen chloride to the C=C bond	-0.631
CC(C)(C)CC=CO + hydrogen ([H][H]) → CC(C)(C)CCCO	hydrogenation of the C=C bond	-1.016
CC(C)(C)CC=CO + chlorine (ClCl) → CC(C)(C)C(Cl)C=CO + hydrogen chloride (Cl)	chlorination of a saturated carbon	-1.298
CC(C)(C)CC=CO + water (O) → CC(C)(C)CCC(O)O	addition of water to the C=C bond	-0.621
CC(C)(C)CC=CO + methane (C) → ethane (CC) + CC(C)CC=CO	exchange of groups with methane	0.227
CC(C)(C)CC=CO + water (O) → CC(C)(C)CC(O)CO	addition of water to the C=C bond	-0.271
CC(C)(C)CC=CO + methane (C) → isobutane (CC(C)C) + CCC=CO	exchange of groups with methane	0.257
CC(C)C=CCBr + water (O) → CC(C)C(O)CCBr	addition of water to the C=C bond	-0.451
CC(C)C=CCBr + ammonia (N) → CC(C)C=CCN + hydrogen bromide (Br)	exchange of bromine for amino	0.257
CC(C)C=CCBr + hydrogen chloride (Cl) → CC(C)C(Cl)CCBr	addition of hydrogen chloride to the C=C bond	-0.692
CC(C)C=CCBr + water (O) → CC(C)CC(O)CBr	addition of water to the C=C bond	-0.451
CC(C)C=CCBr + 1,3-butadiene (C=CC=C) → CC(C)C1CC=CCC1CBr	Diels-Alder reaction with 1,3-butadiene	-1.641
CC(C)C=CCBr + hydrogen chloride (Cl) → CC(C)C=CCCl + hydrogen bromide (Br)	exchange of bromine for chlorine	0.116
CC(C)C=CCBr + hydrogen bromide (Br) → CC(C)C(Br)CCBr	addition of hydrogen bromide to the C=C bond	-0.776
CC(C)C=CCBr + hydrogen ([H][H]) → CC(C)CCCBr	hydrogenation of the C=C bond	-1.215
CC(C)C=CCC(=O)O + methanol (CO) → COC(=O)CC=CC(C)C + water (O)	esterification with methanol	-0.209
CC(C)C=CCC(=O)O + methane (C) → ethane (CC) + CCC=CCC(=O)O	exchange of groups with methane	0.187
CC(C)C=CCC(=O)O + water (O) → CC(C)C(O)CCC(=O)O	addition of water to the C=C bond	-0.507
CC(C)C=CCC(=O)O + hydrogen chloride (Cl) → CC(C)C(Cl)CCC(=O)O	addition of hydrogen chloride to the C=C bond	-0.722
CC(C)C=CCC(=O)O + methylamine (CN) → CNC(=O)CC=CC(C)C + water (O)	condensation of the acid with methylamine	-0.296
CC(C)C=CCC(=O)O + hydrogen chloride (Cl) → CC(C)CC(Cl)CC(=O)O	addition of hydrogen chloride to the C=C bond	-0.679
CC(C)C=CCC(=O)O + water (O) → CC(C)CC(O)CC(=O)O	addition of water to the C=C bond	-0.474
CC(C)C=CCC(=O)O + hydrogen bromide (Br) → CC(C)CC(Br)CC(=O)O	addition of hydrogen bromide to the C=C bond	-0.762
CC(C)C=CCCN + water (O) → CC(C)CC(O)CCN	addition of water to the C=C bond	-0.480
CC(C)C=CCCN + methane (C) → CC=CC(C)C + ethylamine (CCN)	exchange of groups with methane	0.138
CC(C)C=CCCN + chlorine (ClCl) → CC(C=CCCN)CCl + hydrogen chloride (Cl)	chlorination of a saturated carbon	-1.273
CC(C)C=CCCN + hydrogen bromide (Br) → CC(C)CC(Br)CCN	addition of hydrogen bromide to the C=C bond	-0.740
CC(C)C=CCCN + hydrogen ([H][H]) → CC(C)CCCCN	hydrogenation of the C=C bond	-1.166
CC(C)C=CCCN + water (O) → CC(C)C(O)CCCN	addition of water to the C=C bond	-0.474
CC(C)C=CCCN + methane (C) → CC=CCCN + propane (CCC)	exchange of groups with methane	0.177
CC(C)C=CCCN + bromine (BrBr) → CC(C)C(Br)C(Br)CCN	addition of bromine to the C=C bond	-1.229
CC(C)CC=CC#N + hydrogen bromide (Br) → CC(C)CCC(Br)C#N	addition of hydrogen bromide to the C=C bond	-0.416
CC(C)CC=CC#N + water (O) → CC(C)CC(O)CC#N	addition of water to the C=C bond	-0.406
CC(C)CC=CC#N + methane (C) → isobutane (CC(C)C) + CC=CC#N	exchange of groups with methane	0.115
CC(C)CC=CC#N + chlorine (ClCl) → CC(CCl)CC=CC#N + hydrogen chloride (Cl)	chlorination of a saturated carbon	-1.230
CC(C)CC=CC#N + chlorine (ClCl) → CC(C)(Cl)CC=CC#N + hydrogen chloride (Cl)	chlorination of a saturated carbon	-1.449
CC(C)CC=CC#N + methane (C) → C=CCC(C)C + acetonitrile (CC#N)	exchange of groups with methane	0.220
CC(C)CC=CC#N + hydrogen chloride (Cl) → CC(C)CC(Cl)CC#N	addition of hydrogen chloride to the C=C bond	-0.569
CC(C)CC=CC#N + bromine (BrBr) → CC(C)CC(Br)C(Br)C#N	addition of bromine to the C=C bond	-0.860